Bond dissociation enthalpies of CC(=O)Oc1nc2ccc([N+](=O)[O-])cc2[nH]1 (computed, gas phase, 298.15 K, machine-learned potential, ±0.03 eV):

bond  radicals formed                                                  bond dissociation enthalpy (eV)
C-C   [CH3] (methyl radical) + O=[C]Oc1nc2ccc([N+](=O)[O-])cc2[nH]1    4.205
C-O   C[C]=O (acetyl radical) + [O]c1nc2ccc([N+](=O)[O-])cc2[nH]1      3.040
C-O   CC([O])=O + O=[N+]([O-])c1ccc2n[c][nH]c2c1                       4.645
C-H   [CH2]C(=O)Oc1nc2ccc([N+](=O)[O-])cc2[nH]1 + [H] (hydrogen atom)  4.258
C-H   CC(=O)Oc1nc2[c]cc([N+](=O)[O-])cc2[nH]1 + [H] (hydrogen atom)    5.006
C-H   CC(=O)Oc1nc2c[c]c([N+](=O)[O-])cc2[nH]1 + [H] (hydrogen atom)    5.018
C-H   CC(=O)Oc1nc2ccc([N+](=O)[O-])[c]c2[nH]1 + [H] (hydrogen atom)    5.051
N-H   CC(=O)OC1=Nc2ccc([N+](=O)[O-])cc2[N]1 + [H] (hydrogen atom)      4.453
C-N   CC(=O)Oc1nc2cc[c]cc2[nH]1 + O=[N+][O-]                           3.253